Computed bond dissociation enthalpies (gas phase, 298.15 K, some bonds left out, from a machine-learned potential, ±0.5 kcal/mol)

**FC(F)(F)c1ccc(N2CC2)cc1**

| bond | radicals formed | bond dissociation enthalpy (kcal/mol) |
| --- | --- | --- |
| C-F | [F] (fluorine atom) + F[C](F)c1ccc(N2CC2)cc1 | 119.7 |
| C-H | FC(F)(F)c1c[c]c(N2CC2)cc1 + [H] (hydrogen atom) | 114.3 |
| C-H | FC(F)(F)c1[c]cc(N2CC2)cc1 + [H] (hydrogen atom) | 114.0 |
| C-C | F[C](F)F + [c]1ccc(N2CC2)cc1 | 112.0 |
| C-H | FC(F)(F)c1ccc(N2[CH]C2)cc1 + [H] (hydrogen atom) | 105.0 |
| C-N | FC(F)(F)c1cc[c]cc1 + C1C[N]1 | 95.8 |

**FC(F)N1CC1c1ccccc1**

| bond | radicals formed | bond dissociation enthalpy (kcal/mol) |
| --- | --- | --- |
| C-F | [F] (fluorine atom) + F[CH]N1CC1c1ccccc1 | 120.9 |
| C-H | FC(F)N1CC1c1cc[c]cc1 + [H] (hydrogen atom) | 113.0 |
| C-H | FC(F)N1CC1c1[c]cccc1 + [H] (hydrogen atom) | 112.9 |
| C-H | FC(F)N1CC1c1c[c]ccc1 + [H] (hydrogen atom) | 112.8 |
| C-C | FC(F)N1[CH]C1 + [c]1ccccc1 (phenyl radical) | 111.2 |
| C-H | FC(F)N1[CH]C1c1ccccc1 + [H] (hydrogen atom) | 106.7 |
| C-H | F[C](F)N1CC1c1ccccc1 + [H] (hydrogen atom) | 100.8 |
| C-H | FC(F)N1C[C]1c1ccccc1 + [H] (hydrogen atom) | 98.6 |
| C-N | F[CH]F + c1ccc(C2C[N]2)cc1 | 90.7 |

**FCC1CN1Br**

| bond | radicals formed | bond dissociation enthalpy (kcal/mol) |
| --- | --- | --- |
| C-F | [F] (fluorine atom) + [CH2]C1CN1Br | 108.7 |
| C-H | F[CH]C1CN1Br + [H] (hydrogen atom) | 97.3 |
| Br-N | FCC1C[N]1 + [Br] (bromine atom) | 46.4 |